Reaction enthalpies from bond strengths, computed (gas phase, 298.15 K, bond dissociation enthalpies in kJ/mol, from a machine-learned potential, ±1.8 kJ/mol)

CC(Br)C(F)F + F -> CF + FC(F)CBr; broken C-C in CC(Br)C(F)F 383, F-H in F 570; formed C-F in CF 461, C-H in FC(F)CBr 420; ΔH 953 - 881 = 72 kJ/mol

CC(Br)C(N)=O + F -> NC(=O)C(Br)CF + [H][H]; broken C-H in CC(Br)C(N)=O 421, F-H in F 570; formed C-F in NC(=O)C(Br)CF 459, H-H in [H][H] 435; ΔH 991 - 894 = 97 kJ/mol

CC(Br)CCCO + C -> CC(C)Br + CCCO; broken C-C in CC(Br)CCCO 375, C-H in C 438; formed C-C in CC(C)Br 375, C-H in CCCO 425; ΔH 813 - 800 = 13 kJ/mol

CC(Br)CCO + O -> CC(Br)C(O)CO + [H][H]; broken C-H in CC(Br)CCO 408, O-H in O 496; formed C-O in CC(Br)C(O)CO 396, H-H in [H][H] 435; ΔH 904 - 831 = 73 kJ/mol

CC(Br)CCl + CCl -> CCCl + CC(Cl)Br; broken C-C in CC(Br)CCl 367, C-Cl in CCl 350; formed C-C in CCCl 373, C-Cl in CC(Cl)Br 336; ΔH 717 - 709 = 8 kJ/mol

CC(Br)N(C)C + Cl -> CN(C)C(C)(Cl)Br + [H][H]; broken C-H in CC(Br)N(C)C 407, Cl-H in Cl 431; formed C-Cl in CN(C)C(C)(Cl)Br 323, H-H in [H][H] 435; ΔH 838 - 758 = 80 kJ/mol

CC(Br)Oc1ccccc1 + [H][H] -> CCBr + Oc1ccccc1; broken C-O in CC(Br)Oc1ccccc1 284, H-H in [H][H] 435; formed C-H in CCBr 413, O-H in Oc1ccccc1 367; ΔH 719 - 780 = -61 kJ/mol